Electron affinities of radicals (calculated, gas phase, 298.15 K, from a machine-learned potential, ±2 kJ/mol):

radical,anion,electron affinity (kJ/mol)
[CH2]S(=O)(=O)c1cccc(C(C)C)n1,[CH2-]S(=O)(=O)c1cccc(C(C)C)n1,229.3
CCc1cccc(C([O])=O)n1,CCc1cccc(C(=O)[O-])n1,339.6
CCc1cccc(C([NH])=O)n1,CCc1cccc(C([NH-])=O)n1,282.0